**Calculated conformers (isolated molecules, atoms numbered as in the SMILES, hydrogens last, ±0.1 kcal/mol)**

CS(=O)(=O)/N=C\C=C/C(F)(F)F

| conformer | shape | energy above the lowest (kcal/mol) |
| --- | --- | --- |
| 1 | C1-S2-N5-C6 180°; N5-C6-C7-C8 -180°; C7-C8-C9-F10 -60° | 0.00 |
| 2 | C1-S2-N5-C6 -177°; N5-C6-C7-C8 175°; C7-C8-C9-F10 -143° | 0.52 |
| 3 | C1-S2-N5-C6 180°; N5-C6-C7-C8 -179°; C7-C8-C9-F10 -120° | 0.60 |

CS(=O)(=O)/N=C\C=C\C(F)(F)F

| conformer | shape | energy above the lowest (kcal/mol) |
| --- | --- | --- |
| 1 | C1-S2-N5-C6 -180°; N5-C6-C7-C8 -180°; C7-C8-C9-F10 -121° | 0.00 |
| 2 | C1-S2-N5-C6 -167°; N5-C6-C7-C8 -39°; C7-C8-C9-F10 -2° | 3.55 |

CC(=O)C(=O)CB(O)O

| conformer | shape | energy above the lowest (kcal/mol) |
| --- | --- | --- |
| 1 | C1-C2-C4-O5 17°; C2-C4-C6-B7 -75°; C4-C6-B7-O8 59°; C6-B7-O8-H15 0°; C6-B7-O9-H16 -178°; hydrogen bond O8-H···O3 1.90 Å | 0.00 |
| 2 | C1-C2-C4-O5 -11°; C2-C4-C6-B7 77°; C4-C6-B7-O8 115°; C6-B7-O8-H15 -2°; C6-B7-O9-H16 1°; hydrogen bond O9-H···O3 1.96 Å | 2.42 |
| 3 | C1-C2-C4-O5 -2°; C2-C4-C6-B7 129°; C4-C6-B7-O8 -150°; C6-B7-O8-H15 3°; C6-B7-O9-H16 -2°; hydrogen bond O9-H···O5 2.03 Å | 3.08 |
| 4 | C1-C2-C4-O5 1°; C2-C4-C6-B7 62°; C4-C6-B7-O8 24°; C6-B7-O8-H15 -179°; C6-B7-O9-H16 -179° | 4.93 |

C=CC/C=C/C=N/c1ccc(F)cc1

| conformer | shape | energy above the lowest (kcal/mol) |
| --- | --- | --- |
| 1 | C1-C2-C3-C4 -116°; C2-C3-C4-C5 10°; C4-C5-C6-N7 180°; C6-N7-C8-C9 41° | 0.00 |
| 2 | C1-C2-C3-C4 12°; C2-C3-C4-C5 -118°; C4-C5-C6-N7 -180°; C6-N7-C8-C9 -140° | 0.02 |
| 3 | C1-C2-C3-C4 -119°; C2-C3-C4-C5 121°; C4-C5-C6-N7 -180°; C6-N7-C8-C9 -141° | 0.27 |
| 4 | C1-C2-C3-C4 115°; C2-C3-C4-C5 118°; C4-C5-C6-N7 -180°; C6-N7-C8-C9 91° | 1.47 |
| 5 | C1-C2-C3-C4 -115°; C2-C3-C4-C5 9°; C4-C5-C6-N7 4°; C6-N7-C8-C9 -93° | 4.16 |

C#CCCO/C=C\c1ccc([N+](=O)[O-])cc1

| conformer | shape | energy above the lowest (kcal/mol) |
| --- | --- | --- |
| 1 | C2-C3-C4-O5 -178°; C3-C4-O5-C6 -78°; C4-O5-C6-C7 170°; C6-C7-C8-C9 3°; C10-C11-N12-O13 180° | 0.00 |
| 2 | C2-C3-C4-O5 179°; C3-C4-O5-C6 80°; C4-O5-C6-C7 -166°; C6-C7-C8-C9 -5°; C10-C11-N12-O13 2° | 0.01 |
| 3 | C2-C3-C4-O5 179°; C3-C4-O5-C6 174°; C4-O5-C6-C7 173°; C6-C7-C8-C9 -178°; C10-C11-N12-O13 -1° | 0.01 |
| 4 | C2-C3-C4-O5 -62°; C3-C4-O5-C6 -176°; C4-O5-C6-C7 -172°; C6-C7-C8-C9 -173°; C10-C11-N12-O13 0° | 0.20 |
| 5 | C2-C3-C4-O5 -64°; C3-C4-O5-C6 179°; C4-O5-C6-C7 -178°; C6-C7-C8-C9 -174°; C10-C11-N12-O13 180° | 0.26 |

CC(=O)CC(=O)/C=C\CNC(C)=O

| conformer | shape | energy above the lowest (kcal/mol) |
| --- | --- | --- |
| 1 | C1-C2-C4-C5 -84°; C2-C4-C5-O6 106°; C4-C5-C7-C8 169°; C7-C8-C9-N10 72°; C8-C9-N10-C11 74°; hydrogen bond N10-H···O6 2.28 Å | 0.00 |
| 2 | C1-C2-C4-C5 85°; C2-C4-C5-O6 -107°; C4-C5-C7-C8 -167°; C7-C8-C9-N10 -73°; C8-C9-N10-C11 -78°; hydrogen bond N10-H···O6 2.28 Å | 0.02 |
| 3 | C1-C2-C4-C5 -170°; C2-C4-C5-O6 106°; C4-C5-C7-C8 -161°; C7-C8-C9-N10 -76°; C8-C9-N10-C11 -79°; hydrogen bond N10-H···O6 2.27 Å | 0.42 |
| 4 | C1-C2-C4-C5 172°; C2-C4-C5-O6 -105°; C4-C5-C7-C8 -165°; C7-C8-C9-N10 -75°; C8-C9-N10-C11 -75°; hydrogen bond N10-H···O6 2.26 Å | 0.71 |
| 5 | C1-C2-C4-C5 175°; C2-C4-C5-O6 -112°; C4-C5-C7-C8 -169°; C7-C8-C9-N10 -73°; C8-C9-N10-C11 -74°; hydrogen bond N10-H···O6 2.25 Å | 0.72 |